Conformers (calculated, gas phase, atoms numbered as in the SMILES, hydrogens last, from a machine-learned potential, ±0.4 kJ/mol)

**FC(F)c1cc(Cl)cc(/N=C/[C@@]23CC[C@H]2[C@H]2SCO[C@H]2C3)c1**

{"conformer": "1", "shape": "F1-C2-C4-C5 50°; C8-C9-N10-C11 44°; N10-C11-C12-C13 0°", "delta_e_kj_per_mol": 0.0}
{"conformer": "2", "shape": "F1-C2-C4-C5 -144°; C8-C9-N10-C11 43°; N10-C11-C12-C13 -1°", "delta_e_kj_per_mol": 0.7}
{"conformer": "3", "shape": "F1-C2-C4-C5 -46°; C8-C9-N10-C11 133°; N10-C11-C12-C13 -3°", "delta_e_kj_per_mol": 5.0}
{"conformer": "4", "shape": "F1-C2-C4-C5 -39°; C8-C9-N10-C11 138°; N10-C11-C12-C13 121°", "delta_e_kj_per_mol": 5.0}

**FC(F)c1cc(OC(F)(F)F)ncc1Br**

{"conformer": "1", "shape": "F1-C2-C4-C5 -104°; C5-C6-O7-C8 -179°; C6-O7-C8-F9 180°", "delta_e_kj_per_mol": 0.0}
{"conformer": "2", "shape": "F1-C2-C4-C5 -14°; C5-C6-O7-C8 3°; C6-O7-C8-F9 179°", "delta_e_kj_per_mol": 6.6}
{"conformer": "3", "shape": "F1-C2-C4-C5 -104°; C5-C6-O7-C8 -90°; C6-O7-C8-F9 62°", "delta_e_kj_per_mol": 8.4}
{"conformer": "4", "shape": "F1-C2-C4-C5 121°; C5-C6-O7-C8 -179°; C6-O7-C8-F9 179°", "delta_e_kj_per_mol": 8.5}

18
FC(F)c1cc(OC(F)(F)F)ncc1Br conformer 1, 0.0 kJ/mol
F 2.7210 -1.4281 -1.9154
C 2.4293 -0.1465 -1.5822
F 2.0208 0.4790 -2.7103
C 1.3327 -0.1324 -0.5521
C 0.0386 0.1942 -0.9084
C -0.9291 0.1705 0.0929
O -2.1966 0.4940 -0.3249
C -3.2230 0.5326 0.5723
F -4.2983 0.8736 -0.1166
F -3.4452 -0.6415 1.1403
F -3.0302 1.4351 1.5214
N -0.7083 -0.1263 1.3507
C 0.5464 -0.4387 1.6939
C 1.5869 -0.4579 0.7824
Br 3.3119 -0.9219 1.3761
H 3.3423 0.3316 -1.2329
H -0.2202 0.4630 -1.9198
H 0.7212 -0.6800 2.7328

18
FC(F)c1cc(OC(F)(F)F)ncc1Br conformer 2, 6.6 kJ/mol
F 2.0189 1.3002 1.6186
C 0.7121 1.5794 1.8304
F 0.5198 2.8804 1.5005
C -0.1568 0.7091 0.9625
C 0.3989 0.0021 -0.0937
C -0.4597 -0.7673 -0.8723
O -0.0543 -1.5223 -1.9532
C 1.2526 -1.5928 -2.2901
F 1.3459 -2.3977 -3.3258
F 2.0055 -2.0791 -1.3041
F 1.7553 -0.4062 -2.6281
N -1.7575 -0.8686 -0.6755
C -2.2854 -0.1907 0.3413
C -1.5257 0.6060 1.1856
Br -2.3769 1.5094 2.5995
H 0.5015 1.4616 2.8915
H 1.4577 0.0625 -0.2780
H -3.3518 -0.2861 0.4909

18
FC(F)c1cc(OC(F)(F)F)ncc1Br conformer 3, 8.4 kJ/mol
F -0.2217 3.5352 0.0874
C -1.0351 2.4666 0.2743
F -1.8387 2.3781 -0.8104
C -0.2045 1.2192 0.4091
C -0.1150 0.3117 -0.6356
C 0.6786 -0.8103 -0.4467
O 0.8345 -1.6987 -1.5023
C -0.0726 -2.6997 -1.5788
F -1.3123 -2.2329 -1.7525
F 0.2442 -3.4457 -2.6159
F -0.0902 -3.4557 -0.4886
N 1.3597 -1.0840 0.6446
C 1.2735 -0.2117 1.6499
C 0.5069 0.9435 1.5739
Br 0.4610 2.0999 3.0573
H -1.6545 2.6579 1.1486
H -0.6456 0.4660 -1.5614
H 1.8318 -0.4396 2.5471

18
FC(F)c1cc(OC(F)(F)F)ncc1Br conformer 4, 8.5 kJ/mol
F 0.9869 0.8040 3.4679
C -0.1836 0.7099 2.7952
F -0.9130 1.8125 3.0857
C 0.0588 0.6081 1.3146
C -0.4157 -0.5105 0.6564
C -0.1925 -0.6064 -0.7152
O -0.6912 -1.7417 -1.3054
C -0.5085 -1.9514 -2.6411
F -1.0796 -3.1128 -2.9100
F -1.0847 -1.0202 -3.3831
F 0.7708 -2.0279 -2.9697
N 0.4382 0.2882 -1.4330
C 0.8971 1.3724 -0.7949
C 0.7343 1.5773 0.5646
Br 1.4328 3.1494 1.3179
H -0.7211 -0.1602 3.1702
H -0.9446 -1.2951 1.1775
H 1.4157 2.1043 -1.3977

**FC(F)c1cc(Oc2nccc3ccccc23)ccn1**

{"conformer": "1", "shape": "F1-C2-C4-C5 -44°; C5-C6-O7-C8 135°; C6-O7-C8-N9 -13°", "delta_e_kj_per_mol": 0.0}
{"conformer": "2", "shape": "F1-C2-C4-C5 -56°; C5-C6-O7-C8 49°; C6-O7-C8-N9 16°", "delta_e_kj_per_mol": 0.1}
{"conformer": "3", "shape": "F1-C2-C4-C5 -39°; C5-C6-O7-C8 -49°; C6-O7-C8-N9 -16°", "delta_e_kj_per_mol": 0.2}
{"conformer": "4", "shape": "F1-C2-C4-C5 -55°; C5-C6-O7-C8 -132°; C6-O7-C8-N9 15°", "delta_e_kj_per_mol": 0.2}

**FC(F)c1cc2c(nn1)[C@@H](NC[C@H]1COc3cnsc3C1)CCC2**

{"conformer": "1", "shape": "F1-C2-C4-C5 61°; C7-C10-N11-C12 -65°; C10-N11-C12-C13 -52°; N11-C12-C13-C14 -179°", "delta_e_kj_per_mol": 0.0}
{"conformer": "2", "shape": "F1-C2-C4-C5 62°; C7-C10-N11-C12 58°; C10-N11-C12-C13 -177°; N11-C12-C13-C14 178°", "delta_e_kj_per_mol": 0.3}
{"conformer": "3", "shape": "F1-C2-C4-C5 -57°; C7-C10-N11-C12 -75°; C10-N11-C12-C13 -178°; N11-C12-C13-C14 179°", "delta_e_kj_per_mol": 1.3}
{"conformer": "4", "shape": "F1-C2-C4-C5 46°; C7-C10-N11-C12 78°; C10-N11-C12-C13 -61°; N11-C12-C13-C14 169°", "delta_e_kj_per_mol": 3.1}
{"conformer": "5", "shape": "F1-C2-C4-C5 61°; C7-C10-N11-C12 -66°; C10-N11-C12-C13 -80°; N11-C12-C13-C14 -65°", "delta_e_kj_per_mol": 3.5}

**FC(F)c1ccc(C#C[C@@H]2CCCN2)c(C(F)(F)F)c1**

{"conformer": "1", "shape": "F1-C2-C4-C5 32°; C7-C15-C16-F17 -179°", "delta_e_kj_per_mol": 0.0}
{"conformer": "2", "shape": "F1-C2-C4-C5 151°; C7-C15-C16-F17 180°", "delta_e_kj_per_mol": 0.3}
{"conformer": "3", "shape": "F1-C2-C4-C5 147°; C7-C15-C16-F17 -180°", "delta_e_kj_per_mol": 1.9}
{"conformer": "4", "shape": "F1-C2-C4-C5 -147°; C7-C15-C16-F17 60°", "delta_e_kj_per_mol": 2.3}
{"conformer": "5", "shape": "F1-C2-C4-C5 -151°; C7-C15-C16-F17 179°", "delta_e_kj_per_mol": 3.1}

**FC(F)c1ccc(/C=C\c2ccc[nH]2)cc1**

{"conformer": "1", "shape": "F1-C2-C4-C5 158°; C6-C7-C8-C9 -51°; C8-C9-C10-C11 172°", "delta_e_kj_per_mol": 0.0}
{"conformer": "2", "shape": "F1-C2-C4-C5 -34°; C6-C7-C8-C9 135°; C8-C9-C10-C11 -16°", "delta_e_kj_per_mol": 8.9}